Calculated conformers (gas phase, atoms numbered as in the SMILES, hydrogens last, from a machine-learned potential, ±0.4 kJ/mol)

**CSCOc1cccc(C#N)c1**

| conformer | shape | ΔE (kJ/mol) |
| --- | --- | --- |
| 1 | C1-S2-C3-O4 66°; S2-C3-O4-C5 75°; C3-O4-C5-C6 180° | 0.0 |
| 2 | C1-S2-C3-O4 66°; S2-C3-O4-C5 75°; C3-O4-C5-C6 0° | 0.4 |
| 3 | C1-S2-C3-O4 69°; S2-C3-O4-C5 -178°; C3-O4-C5-C6 176° | 4.8 |
| 4 | C1-S2-C3-O4 -67°; S2-C3-O4-C5 177°; C3-O4-C5-C6 5° | 6.1 |
| 5 | C1-S2-C3-O4 -68°; S2-C3-O4-C5 -180°; C3-O4-C5-C6 3° | 6.1 |

**CSCOc1cccc(C(=O)O)c1**

| conformer | shape | ΔE (kJ/mol) |
| --- | --- | --- |
| 1 | C1-S2-C3-O4 66°; S2-C3-O4-C5 75°; C3-O4-C5-C6 -179°; C8-C9-C10-O11 -179°; C9-C10-O12-H22 -180° | 0.0 |
| 2 | C1-S2-C3-O4 66°; S2-C3-O4-C5 75°; C3-O4-C5-C6 180°; C8-C9-C10-O11 1°; C9-C10-O12-H22 -180° | 0.7 |
| 3 | C1-S2-C3-O4 -66°; S2-C3-O4-C5 -75°; C3-O4-C5-C6 1°; C8-C9-C10-O11 -179°; C9-C10-O12-H22 180° | 1.7 |
| 4 | C1-S2-C3-O4 66°; S2-C3-O4-C5 76°; C3-O4-C5-C6 -1°; C8-C9-C10-O11 -1°; C9-C10-O12-H22 -180° | 1.7 |
| 5 | C1-S2-C3-O4 -68°; S2-C3-O4-C5 178°; C3-O4-C5-C6 -176°; C8-C9-C10-O11 -180°; C9-C10-O12-H22 180° | 3.9 |

**CSCOc1cccc(C(C)(C)C)c1**

| conformer | shape | ΔE (kJ/mol) |
| --- | --- | --- |
| 1 | C1-S2-C3-O4 65°; S2-C3-O4-C5 77°; C3-O4-C5-C6 176°; C8-C9-C10-C11 -3° | 0.0 |
| 2 | C1-S2-C3-O4 -66°; S2-C3-O4-C5 -76°; C3-O4-C5-C6 1°; C8-C9-C10-C11 180° | 0.8 |
| 3 | C1-S2-C3-O4 -65°; S2-C3-O4-C5 -75°; C3-O4-C5-C6 -1°; C8-C9-C10-C11 1° | 1.3 |
| 4 | C1-S2-C3-O4 66°; S2-C3-O4-C5 -177°; C3-O4-C5-C6 173°; C8-C9-C10-C11 0° | 5.5 |

**CSCOc1cccc(C(C)=O)c1**

| conformer | shape | ΔE (kJ/mol) |
| --- | --- | --- |
| 1 | C1-S2-C3-O4 66°; S2-C3-O4-C5 74°; C3-O4-C5-C6 -178°; C8-C9-C10-C11 1° | 0.0 |
| 2 | C1-S2-C3-O4 66°; S2-C3-O4-C5 75°; C3-O4-C5-C6 177°; C8-C9-C10-C11 177° | 1.6 |
| 3 | C1-S2-C3-O4 66°; S2-C3-O4-C5 75°; C3-O4-C5-C6 0°; C8-C9-C10-C11 0° | 2.2 |
| 4 | C1-S2-C3-O4 66°; S2-C3-O4-C5 76°; C3-O4-C5-C6 -1°; C8-C9-C10-C11 179° | 2.4 |
| 5 | C1-S2-C3-O4 68°; S2-C3-O4-C5 -178°; C3-O4-C5-C6 177°; C8-C9-C10-C11 0° | 3.6 |

**CSCOc1cccc(Cc2ccccc2)c1**

| conformer | shape | ΔE (kJ/mol) |
| --- | --- | --- |
| 1 | C1-S2-C3-O4 65°; S2-C3-O4-C5 76°; C3-O4-C5-C6 0°; C8-C9-C10-C11 62°; C9-C10-C11-C12 60° | 0.0 |
| 2 | C1-S2-C3-O4 -65°; S2-C3-O4-C5 -77°; C3-O4-C5-C6 1°; C8-C9-C10-C11 117°; C9-C10-C11-C12 -62° | 0.1 |
| 3 | C1-S2-C3-O4 67°; S2-C3-O4-C5 77°; C3-O4-C5-C6 -3°; C8-C9-C10-C11 116°; C9-C10-C11-C12 113° | 0.6 |
| 4 | C1-S2-C3-O4 -68°; S2-C3-O4-C5 176°; C3-O4-C5-C6 -174°; C8-C9-C10-C11 132°; C9-C10-C11-C12 -59° | 2.4 |
| 5 | C1-S2-C3-O4 -67°; S2-C3-O4-C5 176°; C3-O4-C5-C6 -174°; C8-C9-C10-C11 129°; C9-C10-C11-C12 -51° | 2.6 |

**CSCOc1cccc(NC(C)=O)c1**

| conformer | shape | ΔE (kJ/mol) |
| --- | --- | --- |
| 1 | C1-S2-C3-O4 66°; S2-C3-O4-C5 75°; C3-O4-C5-C6 -176°; C8-C9-N10-C11 -175°; C9-N10-C11-C12 -178° | 0.0 |
| 2 | C1-S2-C3-O4 64°; S2-C3-O4-C5 77°; C3-O4-C5-C6 175°; C8-C9-N10-C11 -1°; C9-N10-C11-C12 177° | 2.7 |
| 3 | C1-S2-C3-O4 -69°; S2-C3-O4-C5 178°; C3-O4-C5-C6 -177°; C8-C9-N10-C11 177°; C9-N10-C11-C12 -176° | 2.7 |
| 4 | C1-S2-C3-O4 67°; S2-C3-O4-C5 77°; C3-O4-C5-C6 -1°; C8-C9-N10-C11 -2°; C9-N10-C11-C12 -178° | 2.9 |
| 5 | C1-S2-C3-O4 -67°; S2-C3-O4-C5 -76°; C3-O4-C5-C6 0°; C8-C9-N10-C11 -1°; C9-N10-C11-C12 -178° | 2.9 |